Electron affinities of radicals (calculated, gas phase, 298.15 K, machine-learned potential, ±2 kJ/mol)

radical: anion; electron affinity (kJ/mol)
CN(C)CC(C)(C)C[O]: CN(C)CC(C)(C)C[O-]; 197.4